## Conformers, computed (gas phase, atoms numbered as in the SMILES, hydrogens last, ±0.004 eV)

### COC(=O)C/C=C\COS(C)(=O)=O

conformer	shape	energy above the lowest (eV)
1	C1-O2-C3-O4 -4°; O2-C3-C5-C6 -175°; C3-C5-C6-C7 108°; C6-C7-C8-O9 -111°; C7-C8-O9-S10 80°	0.000
2	C1-O2-C3-O4 -3°; O2-C3-C5-C6 -180°; C3-C5-C6-C7 111°; C6-C7-C8-O9 -111°; C7-C8-O9-S10 81°	0.001
3	C1-O2-C3-O4 1°; O2-C3-C5-C6 27°; C3-C5-C6-C7 49°; C6-C7-C8-O9 26°; C7-C8-O9-S10 -173°	0.110
4	C1-O2-C3-O4 1°; O2-C3-C5-C6 -144°; C3-C5-C6-C7 -73°; C6-C7-C8-O9 -123°; C7-C8-O9-S10 70°	0.114

### COC/C=C/CC(=O)OC

conformer	shape	energy above the lowest (eV)
1	C1-O2-C3-C4 -72°; O2-C3-C4-C5 117°; C4-C5-C6-C7 125°; C5-C6-C7-O8 10°; C6-C7-O9-C10 -178°	0.000
2	C1-O2-C3-C4 -70°; O2-C3-C4-C5 124°; C4-C5-C6-C7 -126°; C5-C6-C7-O8 -17°; C6-C7-O9-C10 178°	0.011
3	C1-O2-C3-C4 177°; O2-C3-C4-C5 125°; C4-C5-C6-C7 -127°; C5-C6-C7-O8 -24°; C6-C7-O9-C10 177°	0.018
4	C1-O2-C3-C4 179°; O2-C3-C4-C5 1°; C4-C5-C6-C7 116°; C5-C6-C7-O8 -116°; C6-C7-O9-C10 -178°	0.025
5	C1-O2-C3-C4 -178°; O2-C3-C4-C5 3°; C4-C5-C6-C7 -125°; C5-C6-C7-O8 -7°; C6-C7-O9-C10 179°	0.031

### COC/C=C/CC(C)C

conformer	shape	energy above the lowest (eV)
1	C1-O2-C3-C4 69°; O2-C3-C4-C5 -123°; C4-C5-C6-C7 -121°; C5-C6-C7-C8 62°	0.000
2	C1-O2-C3-C4 70°; O2-C3-C4-C5 -122°; C4-C5-C6-C7 119°; C5-C6-C7-C8 -63°	0.008
3	C1-O2-C3-C4 179°; O2-C3-C4-C5 0°; C4-C5-C6-C7 -119°; C5-C6-C7-C8 63°	0.020
4	C1-O2-C3-C4 -177°; O2-C3-C4-C5 -124°; C4-C5-C6-C7 118°; C5-C6-C7-C8 -63°	0.021
5	C1-O2-C3-C4 -177°; O2-C3-C4-C5 -123°; C4-C5-C6-C7 -113°; C5-C6-C7-C8 -62°	0.038

### COC/C=C/CC(F)(F)F

conformer	shape	energy above the lowest (eV)
1	C1-O2-C3-C4 -180°; O2-C3-C4-C5 0°; C4-C5-C6-C7 -121°; C5-C6-C7-F8 -59°	0.000
2	C1-O2-C3-C4 70°; O2-C3-C4-C5 -123°; C4-C5-C6-C7 -119°; C5-C6-C7-F8 -60°	0.000
3	C1-O2-C3-C4 -71°; O2-C3-C4-C5 122°; C4-C5-C6-C7 -120°; C5-C6-C7-F8 62°	0.011
4	C1-O2-C3-C4 -177°; O2-C3-C4-C5 -123°; C4-C5-C6-C7 120°; C5-C6-C7-F8 178°	0.012
5	C1-O2-C3-C4 -178°; O2-C3-C4-C5 -129°; C4-C5-C6-C7 -123°; C5-C6-C7-F8 -59°	0.023

### COC/C=C/CCc1ccccc1

conformer	shape	energy above the lowest (eV)
1	C1-O2-C3-C4 65°; O2-C3-C4-C5 -123°; C4-C5-C6-C7 -120°; C5-C6-C7-C8 57°; C6-C7-C8-C9 -112°	0.000
2	C1-O2-C3-C4 64°; O2-C3-C4-C5 -126°; C4-C5-C6-C7 -121°; C5-C6-C7-C8 57°; C6-C7-C8-C9 -108°	0.001
3	C1-O2-C3-C4 70°; O2-C3-C4-C5 -120°; C4-C5-C6-C7 -115°; C5-C6-C7-C8 -61°; C6-C7-C8-C9 -77°	0.036
4	C1-O2-C3-C4 -70°; O2-C3-C4-C5 123°; C4-C5-C6-C7 -117°; C5-C6-C7-C8 -61°; C6-C7-C8-C9 103°	0.045
5	C1-O2-C3-C4 178°; O2-C3-C4-C5 -2°; C4-C5-C6-C7 -110°; C5-C6-C7-C8 67°; C6-C7-C8-C9 -91°	0.048

### COC/C=C\CCc1ccccc1

conformer	shape	energy above the lowest (eV)
1	C1-O2-C3-C4 70°; O2-C3-C4-C5 -133°; C4-C5-C6-C7 122°; C5-C6-C7-C8 -69°; C6-C7-C8-C9 99°	0.000
2	C1-O2-C3-C4 -176°; O2-C3-C4-C5 -143°; C4-C5-C6-C7 -93°; C5-C6-C7-C8 67°; C6-C7-C8-C9 78°	0.009
3	C1-O2-C3-C4 72°; O2-C3-C4-C5 -130°; C4-C5-C6-C7 -95°; C5-C6-C7-C8 69°; C6-C7-C8-C9 -95°	0.014
4	C1-O2-C3-C4 71°; O2-C3-C4-C5 -120°; C4-C5-C6-C7 113°; C5-C6-C7-C8 177°; C6-C7-C8-C9 -91°	0.060